## Enthalpies of homolysis, calculated (gas phase, 298.15 K, ±0.5 kcal/mol)

### CCc1ccc([N+](=O)[O-])s1

bond	radicals formed	enthalpy of homolysis (kcal/mol)
C-C	methyl radical, [CH3] + [CH2]c1ccc([N+](=O)[O-])s1	74.2
C-N	CCc1cc[c]s1 + O=[N+][O-]	75.2
C-H	C[CH]c1ccc([N+](=O)[O-])s1 + hydrogen atom, [H]	82.5
C-H	[CH2]Cc1ccc([N+](=O)[O-])s1 + hydrogen atom, [H]	101.8
C-C	ethyl radical, [CH2]C + O=[N+]([O-])c1cc[c]s1	108.1
C-H	CCc1[c]cc([N+](=O)[O-])s1 + hydrogen atom, [H]	115.9
C-H	CCc1c[c]c([N+](=O)[O-])s1 + hydrogen atom, [H]	118.2

### CN(C)c1ccc(C(F)(F)F)s1

bond	radicals formed	enthalpy of homolysis (kcal/mol)
C-N	methyl radical, [CH3] + C[N]c1ccc(C(F)(F)F)s1	63.7
C-H	[CH2]N(C)c1ccc(C(F)(F)F)s1 + hydrogen atom, [H]	90.8
C-N	C[N]C + FC(F)(F)c1cc[c]s1	100.1
C-C	CN(C)c1cc[c]s1 + F[C](F)F	114.7
C-H	CN(C)c1[c]cc(C(F)(F)F)s1 + hydrogen atom, [H]	116.3
C-H	CN(C)c1c[c]c(C(F)(F)F)s1 + hydrogen atom, [H]	116.3
C-F	CN(C)c1ccc([C](F)F)s1 + fluorine atom, [F]	117.6